Conformers, computed (isolated molecules, atoms numbered as in the SMILES, hydrogens last, from a machine-learned potential, ±0.4 kJ/mol)

OC/C=C/C=C\C=C\CF:

conformer	shape	energy above the lowest (kJ/mol)
1	H11-O1-C2-C3 -62°; O1-C2-C3-C4 -6°; C3-C4-C5-C6 180°; C5-C6-C7-C8 180°; C7-C8-C9-F10 1°	0.00
2	H11-O1-C2-C3 -180°; O1-C2-C3-C4 0°; C3-C4-C5-C6 -180°; C5-C6-C7-C8 -177°; C7-C8-C9-F10 123°	0.30
3	H11-O1-C2-C3 -170°; O1-C2-C3-C4 -126°; C3-C4-C5-C6 180°; C5-C6-C7-C8 178°; C7-C8-C9-F10 -122°	3.15
4	H11-O1-C2-C3 62°; O1-C2-C3-C4 115°; C3-C4-C5-C6 -180°; C5-C6-C7-C8 -180°; C7-C8-C9-F10 1°	4.34
5	H11-O1-C2-C3 -60°; O1-C2-C3-C4 118°; C3-C4-C5-C6 42°; C5-C6-C7-C8 -175°; C7-C8-C9-F10 120°	11.36

OCC[C@@H]1CC[C@@]2(B(O)O)OCCC[C@@]12/C=N\c1ccccc1:

conformer	shape	energy above the lowest (kJ/mol)
1	H24-O1-C2-C3 180°; O1-C2-C3-C4 -64°; C2-C3-C4-C5 -69°; C6-C7-B8-O9 107°; C7-B8-O9-H34 1°; hydrogen bond O9-H···O11 2.07 Å	0.00
2	H24-O1-C2-C3 -176°; O1-C2-C3-C4 65°; C2-C3-C4-C5 -89°; C6-C7-B8-O9 -56°; C7-B8-O9-H34 178°; C6 on C7 axial; B8 on C7 equatorial; C16 on C15 axial; C4 on C15 equatorial; hydrogen bond O10-H···O11 1.95 Å	7.41
3	H24-O1-C2-C3 178°; O1-C2-C3-C4 -65°; C2-C3-C4-C5 -71°; C6-C7-B8-O9 163°; C7-B8-O9-H34 -176°; C6 on C7 axial; B8 on C7 equatorial; C16 on C15 axial; C4 on C15 equatorial	25.17
4	H24-O1-C2-C3 179°; O1-C2-C3-C4 -80°; C2-C3-C4-C5 35°; C6-C7-B8-O9 82°; C7-B8-O9-H34 -177°; C6 on C7 equatorial; B8 on C7 axial; C16 on C15 equatorial; C4 on C15 axial	27.03

OCC[C@@H]1CC[C@@]2(B(O)O)OCCC[C@]12/C=N\c1ccccc1:

conformer	shape	energy above the lowest (kJ/mol)
1	H24-O1-C2-C3 -59°; O1-C2-C3-C4 -177°; C2-C3-C4-C5 -65°; C6-C7-B8-O9 98°; C7-B8-O9-H34 6°; hydrogen bond O9-H···O11 2.10 Å	0.00
2	H24-O1-C2-C3 60°; O1-C2-C3-C4 62°; C2-C3-C4-C5 -73°; C6-C7-B8-O9 97°; C7-B8-O9-H34 5°; hydrogen bond O9-H···O11 2.10 Å	2.93
3	H24-O1-C2-C3 177°; O1-C2-C3-C4 176°; C2-C3-C4-C5 -73°; C6-C7-B8-O9 13°; C7-B8-O9-H34 177°; C6 on C7 equatorial; B8 on C7 axial; C16 on C15 axial; C4 on C15 equatorial	15.46

O=[N+]([O-])c1ncccc1[C@@H]1CO1:

conformer	shape	energy above the lowest (kJ/mol)
1	O1-N2-C4-N5 149°; C8-C9-C10-C11 89°	0.00
2	O1-N2-C4-N5 46°; C8-C9-C10-C11 -54°	11.52